Heats of reaction (computed, gas phase, 298.15 K, ±0.02 to 0.05 eV)

reaction: type | ΔH (eV) | ΔG (eV)
- CC1C(Cl)CNC1Cl → CC1C=CNC1Cl + Cl: loss of hydrogen chloride | 0.505 | 0.050
- CC1C(Cl)CNC1Cl + ClCl → CC1C(Cl)NCC1(Cl)Cl + Cl: chlorination of a saturated carbon | -1.124 | -1.084
- CC1C(Cl)CNC1Cl + O → CC1C(O)CNC1Cl + Cl: exchange of chlorine for hydroxyl | 0.206 | 0.246
- CC1C(Cl)CNC1Cl + ClCl → CC1C(Cl)NC(Cl)C1Cl + Cl: chlorination of a saturated carbon | -1.290 | -1.254
- CC1C(Cl)CNC1Cl → CC1=CNCC1Cl + Cl: loss of hydrogen chloride | 0.571 | 0.104
- CC1C(Cl)CNC1Cl + O → CC1C(Cl)CNC1O + Cl: exchange of chlorine for hydroxyl | 0.178 | 0.197
- CC1C(N(C)CCC(=O)c2cccs2)CCCC1(C)[N+](=O)[O-] + CN → CN=C(CCN(C)C1CCCC(C)([N+](=O)[O-])C1C)c1cccs1 + O: imine formation with methylamine | 0.111 | 0.201
- CC1C(N(C)CCC(=O)c2cccs2)CCCC1(C)[N+](=O)[O-] + O[N+](=O)[O-] → CC1C(N(C)CCC(=O)c2ccc([N+](=O)[O-])s2)CCCC1(C)[N+](=O)[O-] + O: nitration of the aromatic ring with nitric acid | -0.998 | -0.947
- CC1C(N(C)CCC(=O)c2cccs2)CCCC1(C)[N+](=O)[O-] + C → CC1C(N(C)CCC=O)CCCC1(C)[N+](=O)[O-] + Cc1cccs1: exchange of groups with methane | 0.604 | 0.399
- CC1C(N(C)CCC(=O)c2cccs2)CCCC1(C)[N+](=O)[O-] + ClCl → CN(CCC(=O)c1cccs1)C1CCCC(C)([N+](=O)[O-])C1(C)Cl + Cl: chlorination of a saturated carbon | -1.128 | -1.081
- CC1C(N(C)CCC(=O)c2cccs2)CCCC1(C)[N+](=O)[O-] + C#N → CC1C(N(C)CCC(O)(C#N)c2cccs2)CCCC1(C)[N+](=O)[O-]: addition of hydrogen cyanide to the carbonyl group | -0.218 | 0.290
- CC1C(N(C)CCC(=O)c2cccs2)CCCC1(C)[N+](=O)[O-] + ClCl → CC1C(N(C)CCC(=O)c2cccs2)C(Cl)CCC1(C)[N+](=O)[O-] + Cl: chlorination of a saturated carbon | -1.214 | -1.179
- CC1C(N(C)CCC(=O)c2cccs2)CCCC1(C)[N+](=O)[O-] + NO → CC1C(N(C)CCC(=NO)c2cccs2)CCCC1(C)[N+](=O)[O-] + O: oxime formation | -0.471 | -0.384
- CC1C(N(C)CCC(=O)c2cccs2)CCCC1(C)[N+](=O)[O-] + CO → COC(O)(CCN(C)C1CCCC(C)([N+](=O)[O-])C1C)c1cccs1: addition of methanol to the carbonyl group | -0.194 | 0.421